Conformers, computed (gas phase, atoms numbered as in the SMILES, hydrogens last, ±0.1 kcal/mol)

NNc1oc(C(F)(F)F)c(NN)c1OCCO

| conformer | shape | energy above the lowest (kcal/mol) |
| --- | --- | --- |
| 1 | H18-N1-N2-C3 -32°; N1-N2-C3-O4 56°; O4-C5-C6-F7 -15°; C5-C10-N11-N12 28°; C10-N11-N12-H22 -84° | 0.00 |
| 2 | H18-N1-N2-C3 -140°; N1-N2-C3-O4 72°; O4-C5-C6-F7 -17°; C5-C10-N11-N12 29°; C10-N11-N12-H22 33° | 1.50 |
| 3 | H18-N1-N2-C3 -82°; N1-N2-C3-O4 -145°; O4-C5-C6-F7 -136°; C5-C10-N11-N12 29°; C10-N11-N12-H22 -84°; hydrogen bond N1-H···O17 2.18 Å | 2.01 |
| 4 | H18-N1-N2-C3 109°; N1-N2-C3-O4 -137°; O4-C5-C6-F7 -64°; C5-C10-N11-N12 130°; C10-N11-N12-H22 -37° | 3.22 |
| 5 | H18-N1-N2-C3 38°; N1-N2-C3-O4 -69°; O4-C5-C6-F7 -102°; C5-C10-N11-N12 -32°; C10-N11-N12-H22 148°; hydrogen bond N1-H···O17 2.26 Å | 3.53 |

CC(=O)c1ccccc1N(C)C

| conformer | shape | energy above the lowest (kcal/mol) |
| --- | --- | --- |
| 1 | C1-C2-C4-C5 -137°; C8-C9-N10-C11 15° | 0.00 |
| 2 | C1-C2-C4-C5 -128°; C8-C9-N10-C11 11° | 0.10 |
| 3 | C1-C2-C4-C5 26°; C8-C9-N10-C11 -142° | 1.60 |

CS(=O)(=O)[C@H](Cl)C[SiH3]

| conformer | shape | energy above the lowest (kcal/mol) |
| --- | --- | --- |
| 1 | C1-S2-C5-Cl6 -55°; S2-C5-C7-Si8 -177° | 0.00 |
| 2 | C1-S2-C5-Cl6 -52°; S2-C5-C7-Si8 -62° | 0.24 |
| 3 | C1-S2-C5-Cl6 61°; S2-C5-C7-Si8 -171° | 1.01 |
| 4 | C1-S2-C5-Cl6 -57°; S2-C5-C7-Si8 59° | 1.13 |
| 5 | C1-S2-C5-Cl6 66°; S2-C5-C7-Si8 -56° | 1.15 |

17
CS(=O)(=O)[C@H](Cl)C[SiH3] conformer 1, 0.00 kcal/mol
C -2.1481 0.1564 1.8382
S -0.5867 -0.5520 1.4249
O 0.3877 -0.0726 2.3620
O -0.7591 -1.9563 1.2156
C -0.1350 0.2159 -0.1474
Cl -1.4367 -0.0215 -1.3352
C 1.1801 -0.3737 -0.6141
Si 1.8363 0.3793 -2.2086
H -2.0537 1.2386 1.8622
H -2.3728 -0.2232 2.8325
H -2.8962 -0.1679 1.1233
H -0.0634 1.2846 0.0468
H 1.0663 -1.4534 -0.7279
H 1.9169 -0.2057 0.1755
H 1.7149 1.8491 -2.1257
H 1.0923 -0.1071 -3.3818
H 3.2573 0.0097 -2.3404

17
CS(=O)(=O)[C@H](Cl)C[SiH3] conformer 2, 0.24 kcal/mol
C -2.5335 -0.8477 0.1490
S -1.1614 0.1874 -0.2421
O -1.4743 1.5325 0.1290
O -0.7382 -0.1142 -1.5818
C 0.1884 -0.4029 0.7937
Cl -0.3439 -0.4774 2.4943
C 1.3894 0.5020 0.6182
Si 2.1634 0.6089 -1.1091
H -2.2497 -1.8861 0.0027
H -3.3059 -0.5645 -0.5626
H -2.8552 -0.6571 1.1667
H 0.3873 -1.4247 0.4762
H 2.1701 0.1271 1.2824
H 1.1302 1.5040 0.9651
H 1.4687 1.5588 -1.9863
H 2.2219 -0.7348 -1.7125
H 3.5429 1.0887 -0.8828

17
CS(=O)(=O)[C@H](Cl)C[SiH3] conformer 3, 1.01 kcal/mol
C 0.4866 -1.6672 1.7337
S -0.7927 -0.4601 1.5971
O -2.0443 -1.0938 1.8728
O -0.3977 0.7113 2.3245
C -0.7833 0.0359 -0.1412
Cl -1.1480 -1.3680 -1.1676
C 0.4969 0.7297 -0.5601
Si 0.4222 1.4795 -2.2869
H 0.4615 -1.9812 2.7746
H 1.4447 -1.2123 1.5023
H 0.2632 -2.5034 1.0788
H -1.6451 0.7030 -0.1914
H 1.3345 0.0308 -0.5105
H 0.6915 1.5291 0.1582
H 0.4911 0.4385 -3.3254
H 1.5629 2.4009 -2.4409
H -0.8439 2.2273 -2.4182

17
CS(=O)(=O)[C@H](Cl)C[SiH3] conformer 4, 1.13 kcal/mol
C -1.3439 -2.1393 0.8965
S -1.0606 -0.4851 0.3579
O -2.0845 -0.1305 -0.5812
O -0.8161 0.3376 1.5050
C 0.4582 -0.5649 -0.6048
Cl 1.7712 -1.2429 0.3824
C 0.7959 0.8187 -1.1357
Si 1.0655 2.2516 0.0799
H -2.2867 -2.0994 1.4377
H -0.5374 -2.4517 1.5510
H -1.4355 -2.7857 0.0283
H 0.2687 -1.2737 -1.4088
H 0.0052 1.1085 -1.8318
H 1.7101 0.7156 -1.7225
H 1.8113 1.8227 1.2726
H -0.2056 2.8918 0.4451
H 1.8843 3.2267 -0.6714